## Tautomers, calculated (gas phase, 298.15 K, from a machine-learned potential, ±0.4 kcal/mol)

tautomer A: tautomer B, ΔH (A to B) (kcal/mol), ΔG (A to B) (kcal/mol)
- CN(C)COCC(=O)O: CN(C)COC=C(O)O, 25.3, 24.0